A relaxed molecule, calculated positions (Å). Atoms in no particular order

atom,x (Å),y (Å),z (Å)
H1,0.917,2.639,-2.733
H2,1.620,1.083,-2.223
C3,-0.392,-1.885,0.386
O4,-1.170,2.117,-1.325
H5,0.500,-3.689,0.087
N6,0.440,-2.905,0.711
C7,-0.064,1.718,-1.098
H8,1.893,2.520,-1.247
C9,1.172,2.014,-1.886
O10,-1.036,-1.865,-0.643
H11,0.441,-0.660,1.974
O12,0.234,0.903,-0.042
C13,-0.855,0.522,0.759
Cl14,-1.157,1.770,2.003
H15,-1.755,0.452,0.160
C16,-0.491,-0.781,1.424
H17,0.978,-2.904,1.555
H18,-1.272,-1.047,2.135

Bonds of each atom but hydrogen, with their lengths:
C3: N6 1.356, O10 1.214, C16 1.519
O4: C7 1.197
N6: C3 1.356, H5 1.004, H17 1.001
C7: O4 1.197, C9 1.495, O12 1.367
C9: H1 1.083, H2 1.087, C7 1.495, H8 1.088
O10: C3 1.214
O12: C7 1.367, C13 1.405
C13: O12 1.405, Cl14 1.788, H15 1.083, C16 1.507
Cl14: C13 1.788
C16: C3 1.519, H11 1.089, C13 1.507, H18 1.089

Double bonds: C3=O10, O4=C7

SMILES: CC(=O)O[C@H](Cl)CC(N)=O

Atoms in the order of the SMILES: C9, C7, O4, O12, C13, Cl14, C16, C3, N6, O10